## Geometry, computed (isolated molecules, Å, at the energy minimum)

34
C11H21OP
H -0.7712 -0.2896 -2.8473
H -0.0805 -1.5073 3.7969
H -1.5992 0.8807 1.3563
O 1.9940 -0.0937 0.6800
H -1.8760 -2.8721 1.6263
C -0.9286 0.4185 2.0820
C -2.0049 -1.8228 1.8985
H 0.0073 0.9767 2.0861
C -0.1399 -1.2423 0.3430
H -1.7784 -1.8807 -0.9674
C 0.3058 -1.6326 2.7840
C -0.2268 -0.7504 -2.0240
H -2.7814 -1.3975 1.2627
C 1.8829 2.7027 -0.7880
H -0.1661 1.7612 -3.8105
H 0.2475 -2.2677 0.2653
H 0.4545 -2.7006 2.6119
H -1.3836 0.5193 3.0683
H 1.5763 2.0125 -3.5641
H 1.2703 -1.1363 2.7126
H 2.7657 2.3813 -1.3426
P 0.3537 1.9243 -1.4308
C 0.8881 0.1362 -1.4584
C -0.6867 -1.0587 1.7727
C 0.5790 2.2891 -3.2179
C 1.0503 -0.3566 -0.0308
H -1.7466 -0.1539 -0.6153
H 0.1993 -1.6851 -2.3945
H -2.3569 -1.7839 2.9303
H 2.0182 2.4464 0.2601
H 1.8421 0.0683 -1.9844
H 1.7810 3.7845 -0.8730
C -1.1224 -1.0272 -0.8121
H 0.4333 3.3575 -3.3759

Structure: CP(C)[C@@H]1CC[C@H](C(C)(C)C)C1=O

25
C8H12F3OP
C 0.7733 1.6187 -0.8617
C 1.8514 0.7796 -0.1703
F 3.3098 2.5912 0.1792
H -3.4117 -1.6250 -1.2784
F 1.9078 2.1469 1.7546
H -3.1215 0.0913 -1.0247
H -1.4086 -2.7767 0.9527
H -0.5118 2.0476 0.8337
C -2.8559 -0.9054 -0.6776
O 1.5776 -1.2433 1.1568
H 1.0441 2.6693 -0.9336
H -0.9293 -0.2898 1.3506
H 2.5564 0.3165 -0.8586
P -1.0612 -1.2172 -0.9122
C 2.6757 1.5888 0.8029
H 0.1156 -3.0841 0.1038
F 3.6005 0.8566 1.4159
C -0.5040 1.3928 -0.0372
H -1.4130 -3.5839 -0.6302
C -0.9303 -2.8153 -0.0269
C -0.4148 -0.0689 0.4143
H 0.6293 1.2392 -1.8716
H -1.3984 1.6071 -0.6198
C 1.0694 -0.3215 0.5711
H -3.1505 -1.0145 0.3672

Structure: CP(C)[C@@H]1CC[C@@H](C(F)(F)F)C1=O

25
C8H13F2OP
H -2.2130 2.2567 0.7404
C -0.6061 -0.0276 -0.1331
C 1.4049 -1.3999 -0.1856
C 0.4485 0.7140 -0.9190
H -0.4845 -1.9555 -1.0935
C -0.1314 -1.4860 -0.1756
H 1.8635 -2.2808 -0.6288
H -0.5672 2.9109 0.7698
C 2.0958 -0.3652 -2.4092
H 2.5419 0.4578 -0.5296
O 0.3277 1.7927 -1.4494
H -1.4825 2.7733 2.2754
F 3.2762 -1.0322 -2.4899
C -2.1071 -0.2054 2.2257
H -0.4973 -2.0779 0.6620
H -1.9363 -1.2752 2.3305
C -1.2858 2.3010 1.3133
C 1.7298 -0.1237 -0.9660
H -2.9560 -0.0385 1.5611
F 1.1576 -1.1586 -3.0029
P -0.5912 0.6324 1.6150
H -1.5918 0.1460 -0.5674
H 1.7768 -1.3023 0.8326
H -2.3465 0.1910 3.2121
H 2.1738 0.5529 -2.9878

Structure: CP(C)[C@@H]1CC[C@@H](C(F)F)C1=O

26
C8H14NO2P
C -1.5995 0.3122 -2.5336
C -2.9137 1.4187 -0.3378
H -2.2426 -0.5445 -2.3271
N 3.0622 -2.1476 0.3755
H 1.1117 1.8983 0.9560
C -0.6275 -0.1400 0.0824
H 3.4260 -2.9778 0.8076
P -1.2128 1.2575 -1.0119
H 1.6166 0.9437 2.3639
H -0.6809 -0.0421 -2.9959
H -1.0129 1.1153 1.8522
C 1.8229 -0.0666 0.4563
H -3.4276 0.4569 -0.3037
O 0.8860 -1.3640 -1.3736
H -0.3390 -0.4730 2.2001
C 2.5221 -1.2137 1.1977
H -2.8903 1.8504 0.6610
H -2.1049 0.9774 -3.2334
O 2.6121 -1.2474 2.4081
H 2.7369 -2.1976 -0.5764
C 1.1220 0.9029 1.3977
H -3.4748 2.0972 -0.9800
H 2.5708 0.3970 -0.1882
H -1.3601 -0.9477 0.0324
C 0.7084 -0.6273 -0.4278
C -0.3111 0.3618 1.4983

Structure: CP(C)[C@@H]1CC[C@@H](C(N)=O)C1=O

26
C8H14NO2P
N -1.0886 -0.7580 -2.7354
H 2.2236 0.7028 0.8306
C 1.1455 0.6968 0.6700
H -0.6909 -1.7763 0.2200
H 1.3790 -2.7085 2.3206
H 2.6842 -1.5370 2.1263
H -0.1189 -1.0354 -2.7352
C -0.3525 1.0187 -1.2636
H -1.1176 2.9152 -0.4989
H 1.1716 2.8239 0.3184
C -1.4864 0.1712 -1.8305
H -1.2896 -2.0784 1.8546
C 0.8183 0.1995 -0.7077
C 0.4931 2.0799 0.7405
H 0.0721 1.5778 -2.1039
H 0.2618 2.3796 1.7608
H 1.8067 -2.1239 0.6956
C 1.7113 -1.8446 1.7452
H -1.7841 -1.4147 -3.0424
O -2.6453 0.3550 -1.5151
H -1.7704 -0.6088 1.0177
P 0.4962 -0.4907 1.9763
H -1.5832 1.5049 0.4230
C -0.7630 1.9551 -0.1333
C -0.9462 -1.3029 1.1694
O 1.3734 -0.7013 -1.3031

Structure: CP(C)[C@@H]1CC[C@H](C(N)=O)C1=O

29
C10H17OP
O -1.5157 -0.2194 1.0361
H 1.6746 -2.0662 -0.4685
C 0.1166 0.1992 -2.1405
C 0.3414 1.0465 0.1019
C 0.7799 -2.5785 -0.1143
C -1.9686 -3.0518 -0.3390
H -2.8993 -2.9335 -0.8934
H -0.4501 2.2015 -1.5286
H -0.7285 2.6850 1.0682
H 1.2969 1.9881 -1.6335
C 1.4137 2.8735 1.5840
H -1.9149 -0.4549 -1.6410
H -2.0504 -2.5298 0.6130
C 0.1924 2.1200 1.1341
H 1.2605 0.4773 0.3028
C 0.7377 1.9009 2.5121
H 1.0534 -0.3572 -2.2287
C -0.8903 -0.5917 -1.2864
C 0.3664 1.4947 -1.3595
H -1.8145 -4.1167 -0.1656
H 0.4993 -2.1909 0.8666
H 1.0257 -3.6355 -0.0152
H 2.3612 2.5833 1.1529
H 1.3154 3.9271 1.7941
C -0.7911 0.0245 0.0995
H 1.2308 0.9594 2.7042
H 0.1809 2.2980 3.3458
P -0.5749 -2.4234 -1.3504
H -0.2487 0.3705 -3.1505

Structure: CP(C)[C@@H]1CC[C@@H](C2CC2)C1=O